**Calculated geometry and vibrations (isolated molecules, Å, at the energy minimum)**

C[C@@H](c1ccc2nnncc2n1)[C@H]1N[C@@H]2CCSCN[C@@H]2CCO1, C16H22N6OS:

46
C[C@@H](c1ccc2nnncc2n1)[C@H]1N[C@@H]2CCSCN[C@@H]2CCO1 C16H22N6OS
C 2.780 0.153 -0.093
C 1.410 0.813 -0.015
C 1.329 2.027 -0.906
C 0.817 3.256 -0.397
C 0.731 4.354 -1.204
C 1.159 4.210 -2.541
N 1.096 5.272 -3.399
N 1.484 5.145 -4.620
N 1.969 3.959 -5.101
C 2.042 2.920 -4.306
C 1.639 2.969 -2.956
N 1.730 1.880 -2.152
C 0.296 -0.162 -0.411
N 0.252 -1.317 0.433
C -0.429 -1.174 1.716
C 0.302 -1.982 2.785
C 0.235 -3.497 2.621
S -1.331 -4.211 3.181
C -2.405 -3.978 1.737
N -2.010 -2.856 0.905
C -1.921 -1.550 1.572
C -2.691 -0.493 0.786
C -2.093 -0.107 -0.561
O -0.894 0.629 -0.398
H 2.997 -0.142 -1.118
H 2.803 -0.730 0.541
H 3.556 0.845 0.231
H 1.209 1.130 1.011
H 0.490 3.293 0.632
H 0.351 5.307 -0.865
H 2.432 2.003 -4.728
H 0.486 -0.511 -1.433
H -0.142 -2.116 -0.048
H -0.378 -0.123 2.011
H -0.091 -1.726 3.772
H 1.350 -1.676 2.753
H 0.980 -3.969 3.261
H 0.441 -3.808 1.597
H -3.408 -3.876 2.169
H -2.385 -4.872 1.117
H -2.649 -2.809 0.121
H -2.364 -1.618 2.570
H -3.716 -0.846 0.631
H -2.755 0.419 1.383
H -2.785 0.548 -1.088
H -1.921 -0.982 -1.198

Frequencies (harmonic, cm-1): 19, 21, 33, 69, 74, 90, 112, 142, 160, 172, 200, 205, 221, 223, 258, 283, 294, 308, 331, 360, 388, 394, 408, 419, 431, 472, 478, 494, 510, 539, 556, 585, 586, 648, 656, 665, 687, 710, 727, 761, 782, 784, 808, 829, 842, 861, 863, 872, 883, 894, 923, 947, 949, 964, 968, 978, 991, 992, 1004, 1016, 1060, 1070, 1092, 1110, 1115, 1126, 1145, 1148, 1151, 1155, 1176, 1194, 1204, 1213, 1216, 1242, 1263, 1264, 1276, 1296, 1301, 1309, 1322, 1338, 1340, 1344, 1362, 1372, 1383, 1388, 1392, 1396, 1400, 1404, 1415, 1421, 1439, 1461, 1471, 1472, 1486, 1490, 1499, 1503, 1509, 1512, 1519, 1594, 1613, 1648, 2980, 3004, 3013, 3015, 3027, 3027, 3049, 3050, 3058, 3064, 3078, 3079, 3083, 3090, 3120, 3126, 3145, 3183, 3198, 3214, 3517, 3525
Zero-point energy: 1005.5 kJ/mol
Entropy at 298.15 K (vibrations below 60 cm^-1 counted as 60): 616.8 J/(mol K)
Rotational constants (GHz): 0.701, 0.091, 0.088

C=C(C)N[C@@H](CCO)C(=O)O, C7H13NO3:

24
C=C(C)N[C@@H](CCO)C(=O)O C7H13NO3
C -2.487 -0.345 -0.194
C -1.549 0.568 -0.474
C -1.797 1.748 -1.362
N -0.254 0.552 0.071
C 0.230 -0.680 0.664
C 1.757 -0.725 0.691
C 2.403 -0.783 -0.677
O 2.267 0.497 -1.297
C -0.258 -0.823 2.107
O -0.243 -1.871 2.692
O -0.644 0.320 2.681
H -3.475 -0.234 -0.612
H -2.315 -1.188 0.458
H -1.109 1.742 -2.209
H -1.639 2.678 -0.816
H -2.814 1.734 -1.743
H 0.432 0.972 -0.541
H -0.144 -1.557 0.125
H 2.145 0.142 1.230
H 2.044 -1.616 1.249
H 3.460 -1.033 -0.568
H 1.926 -1.555 -1.287
H 2.670 0.465 -2.166
H -0.608 0.992 1.978

Frequencies (harmonic, cm-1): 55, 60, 82, 96, 147, 157, 178, 206, 260, 296, 327, 360, 368, 464, 505, 528, 590, 656, 707, 724, 755, 785, 839, 861, 887, 901, 949, 999, 1030, 1038, 1074, 1106, 1126, 1165, 1214, 1240, 1259, 1308, 1316, 1327, 1367, 1400, 1407, 1423, 1454, 1458, 1476, 1488, 1502, 1527, 1544, 1712, 1840, 3019, 3022, 3035, 3048, 3070, 3096, 3111, 3149, 3170, 3260, 3548, 3605, 3859
Zero-point energy: 535.5 kJ/mol
Entropy at 298.15 K (vibrations below 60 cm^-1 counted as 60): 459.2 J/(mol K)
Rotational constants (GHz): 1.060, 1.018, 0.603

C=Cc1ccc(-c2ccc(F)cc2)[nH]1, C12H10FN:

24
C=Cc1ccc(-c2ccc(F)cc2)[nH]1 C12H10FN
C -0.775 -3.718 -1.817
C 0.400 -3.098 -1.989
C 0.798 -1.839 -1.403
C 1.992 -1.155 -1.528
C 1.884 0.045 -0.787
C 0.625 0.072 -0.219
C -0.013 1.066 0.637
C 0.371 2.409 0.561
C -0.222 3.371 1.366
C -1.216 2.979 2.245
F -1.803 3.907 3.019
C -1.625 1.663 2.352
C -1.014 0.710 1.547
N -0.013 -1.083 -0.594
H -1.558 -3.312 -1.189
H -0.983 -4.657 -2.305
H 1.148 -3.553 -2.625
H 2.845 -1.499 -2.086
H 2.646 0.792 -0.649
H 1.129 2.703 -0.151
H 0.064 4.410 1.309
H -2.397 1.397 3.059
H -1.303 -0.327 1.654
H -0.979 -1.282 -0.409

Frequencies (harmonic, cm-1): 42, 68, 88, 94, 166, 207, 261, 304, 369, 396, 421, 448, 489, 492, 528, 580, 599, 640, 665, 684, 726, 732, 792, 827, 832, 851, 864, 886, 944, 955, 975, 991, 1009, 1032, 1058, 1060, 1088, 1114, 1178, 1237, 1266, 1271, 1307, 1320, 1323, 1339, 1408, 1442, 1466, 1477, 1516, 1560, 1610, 1639, 1662, 1686, 3148, 3177, 3181, 3195, 3216, 3217, 3245, 3245, 3259, 3673
Zero-point energy: 493.7 kJ/mol
Entropy at 298.15 K (vibrations below 60 cm^-1 counted as 60): 450.1 J/(mol K)
Rotational constants (GHz): 2.054, 0.314, 0.276

C=C[C@@H](O/C=C/c1ccc(C)cc1)P(C)C, C14H19OP:

35
C=C[C@@H](O/C=C/c1ccc(C)cc1)P(C)C C14H19OP
C 0.780 0.278 3.255
C 1.174 1.340 2.556
C 0.336 2.047 1.535
O -0.848 1.334 1.197
C -0.736 0.299 0.322
C 0.378 -0.199 -0.225
C 0.389 -1.321 -1.170
C 1.498 -1.501 -1.999
C 1.554 -2.548 -2.913
C 0.504 -3.454 -3.032
C 0.544 -4.569 -4.037
C -0.600 -3.285 -2.192
C -0.656 -2.246 -1.275
P -0.105 3.746 2.168
C -1.153 4.301 0.769
C -1.406 3.285 3.374
H -0.189 -0.171 3.092
H 1.428 -0.168 3.995
H 2.149 1.780 2.730
H 0.925 2.220 0.627
H -1.717 -0.096 0.097
H 1.341 0.230 0.018
H 2.328 -0.809 -1.929
H 2.429 -2.662 -3.540
H -0.062 -4.326 -4.911
H 1.561 -4.752 -4.378
H 0.154 -5.494 -3.615
H -1.420 -3.989 -2.247
H -1.511 -2.172 -0.617
H -0.529 4.491 -0.104
H -1.637 5.238 1.044
H -1.914 3.563 0.518
H -2.177 2.666 2.919
H -1.854 4.198 3.763
H -0.955 2.746 4.206

Frequencies (harmonic, cm-1): 20, 26, 30, 60, 70, 80, 94, 147, 161, 172, 184, 193, 208, 219, 250, 299, 312, 324, 351, 370, 412, 427, 463, 519, 558, 609, 649, 654, 692, 723, 732, 782, 800, 810, 839, 843, 851, 884, 900, 911, 930, 939, 949, 962, 974, 980, 994, 1007, 1016, 1038, 1064, 1112, 1131, 1173, 1204, 1234, 1244, 1258, 1305, 1312, 1315, 1326, 1332, 1347, 1352, 1367, 1417, 1441, 1446, 1463, 1472, 1475, 1484, 1495, 1502, 1555, 1613, 1664, 1686, 1696, 3001, 3035, 3037, 3039, 3102, 3124, 3125, 3129, 3130, 3135, 3155, 3166, 3166, 3168, 3182, 3186, 3188, 3199, 3251
Zero-point energy: 768.1 kJ/mol
Entropy at 298.15 K (vibrations below 60 cm^-1 counted as 60): 579.2 J/(mol K)
Rotational constants (GHz): 1.314, 0.168, 0.164